A relaxed molecule: calculated positions (Å); atoms in the order of the SMILES, hydrogens last

atom	x (Å)	y (Å)	z (Å)
O1	1.883	0.993	0.252
C2	2.211	-0.161	0.309
O3	3.395	-0.573	0.793
C4	1.379	-1.332	-0.152
C5	0.027	-0.850	-0.601
O6	-0.302	-0.698	-1.745
O7	-0.754	-0.591	0.460
C8	-2.018	0.022	0.161
C9	-1.812	1.502	-0.067
Cl10	-3.405	2.266	-0.295
H11	3.878	0.223	1.051
H12	1.886	-1.814	-0.984
H13	1.292	-2.043	0.667
H14	-2.638	-0.153	1.035
H15	-2.460	-0.447	-0.714
H16	-1.338	1.967	0.792
H17	-1.224	1.687	-0.959

Bonds of each atom but hydrogen, with their lengths:
O1: C2 1.201
C2: O1 1.201, O3 1.344, C4 1.509
O3: C2 1.344, H11 0.966
C4: C2 1.509, C5 1.504, H12 1.087, H13 1.088
C5: C4 1.504, O6 1.200, O7 1.343
O6: C5 1.200
O7: C5 1.343, C8 1.436
C8: O7 1.436, C9 1.512, H14 1.086, H15 1.087
C9: C8 1.512, Cl10 1.781, H16 1.086, H17 1.084
Cl10: C9 1.781

Double bonds: O1=C2, C5=O6

SMILES: O=C(O)CC(=O)OCCCl